Electron affinities of radicals, computed (gas phase, 298.15 K, machine-learned potential, ±2 kJ/mol)

radical,anion,electron affinity (kJ/mol)
[O]c1cocc1[N+](=O)[O-],O=[N+]([O-])c1cocc1[O-],259.0
CCc1ccc([NH])nc1,CCc1ccc([NH-])nc1,169.7